Calculated reaction thermochemistry (gas phase, 298.15 K, ±2 to 5 kJ/mol)

| reaction | type | ΔH (kJ/mol) | Gibbs energy of reaction (kJ/mol) |
| --- | --- | --- | --- |
| CCC1(C(=O)C2OCCC2C)CCCNCS1 + C = CC1CCOC1C=O + CCC1(C)CCCNCS1 | exchange of groups with methane | 35 | 20 |
| CCC1(C(=O)C2OCCC2C)CCCNCS1 + ClCl = CCC1(C(=O)C2OCCC2C)CC(Cl)CNCS1 + Cl | chlorination of a saturated carbon | -119 | -118 |
| CCC1(C(C)(C)C)CCCC1F + C = CC(C)C + CCC1(C)CCCC1F | exchange of groups with methane | -12 | -27 |
| CCC1(C(C)(C)C)CCCC1F + ClCl = CCC1(C(C)(C)C)C(F)CCC1Cl + Cl | chlorination of a saturated carbon | -122 | -118 |
| CCC1(C(F)(F)F)OC(F)(S(N)(=O)=O)OC1(N(C)C)S(C)(=O)=O + C = CC + CN(C)C1(S(C)(=O)=O)OC(F)(S(N)(=O)=O)OC1(C)C(F)(F)F | exchange of groups with methane | 2 | -2 |
| CCC1(C(F)(F)F)OC(F)(S(N)(=O)=O)OC1(N(C)C)S(C)(=O)=O + ClCl = CN(C)C1(S(C)(=O)=O)OC(F)(S(N)(=O)=O)OC1(CCCl)C(F)(F)F + Cl | chlorination of a saturated carbon | -95 | -95 |
| CCC1(C(N)=O)CC1 + C = CCC1(C)CC1 + NC=O | exchange of groups with methane | 40 | 30 |
| CCC1(C(N)=O)CC1 + ClCl = CC(Cl)C1(C(N)=O)CC1 + Cl | chlorination of a saturated carbon | -134 | -128 |
| CCC1(C(N)=O)CCCC([N+](=O)[O-])C1 + C = CC + CC1(C(N)=O)CCCC([N+](=O)[O-])C1 | exchange of groups with methane | 11 | 7 |
| CCC1(C(N)=O)CCCC([N+](=O)[O-])C1 + ClCl = CCC1(C(N)=O)CC(Cl)CC([N+](=O)[O-])C1 + Cl | chlorination of a saturated carbon | -123 | -120 |
| CCC1(C(N)=O)OCCCC1N + C = CC + CC1(C(N)=O)OCCCC1N | exchange of groups with methane | 12 | 8 |
| CCC1(C(N)=O)OCCCC1N + O = CCC1(C(=O)O)OCCCC1N + N | hydrolysis of the C(=O)-N bond | 13 | 15 |